Distorted molecules, calculated positions (Å), relaxed positions (Å), forces (eV/Å, ±0.009) and work on the way back, half of force times distance (eV). Atoms in the order of the SMILES, hydrogens last

**FC(F)(F)C1=C[C@@H]2CC[C@H]1C2**

atom,x (Å),y (Å),z (Å),x0 (Å),y0 (Å),z0 (Å),Fx (eV/Å),Fy (eV/Å),Fz (eV/Å),work (eV)
F1,-0.677,-2.059,-1.951,-0.670,-2.210,-1.909,0.155,-0.527,3.646,0.117
C2,-0.777,-2.289,-0.414,-0.727,-2.299,-0.569,1.483,-1.369,-5.418,0.464
F3,0.425,-3.258,-0.232,0.099,-3.299,-0.223,-4.246,1.802,-0.199,0.654
F4,-2.112,-2.788,-0.426,-1.966,-2.681,-0.249,4.081,0.813,1.573,0.481
C5,-0.342,-1.020,0.194,-0.343,-1.022,0.075,-1.805,1.913,1.844,-0.111
C6,-1.200,-0.198,1.016,-1.120,-0.234,0.827,5.435,-1.709,-5.169,0.737
C7,-0.374,1.119,1.015,-0.331,1.027,1.094,-0.527,-3.286,2.750,0.248
C8,-0.191,1.832,-0.191,-0.277,1.783,-0.265,-5.043,-0.531,-5.658,0.439
C9,0.673,0.927,-1.106,0.621,0.868,-1.138,-5.386,-3.500,0.920,0.229
C10,1.119,-0.186,-0.130,0.963,-0.302,-0.176,-5.642,-0.089,0.464,0.435
C11,0.984,0.584,1.219,1.096,0.457,1.154,4.514,-2.733,0.766,0.401
H12,-2.182,-0.494,1.169,-2.152,-0.407,1.089,-1.714,0.127,0.644,-0.046
H13,-0.797,1.649,1.747,-0.665,1.627,1.935,-0.896,2.659,3.121,0.205
H14,-1.298,2.062,-0.665,-1.270,1.928,-0.686,2.563,-0.606,0.758,0.069
H15,0.216,2.769,-0.168,0.177,2.764,-0.127,1.225,2.308,0.918,-0.011
H16,1.420,1.489,-1.342,1.533,1.384,-1.436,4.768,2.897,-2.132,0.218
H17,0.076,0.523,-1.974,0.120,0.517,-2.037,1.031,0.521,0.766,-0.003
H18,1.829,-0.851,-0.523,1.796,-0.925,-0.486,1.372,-0.667,0.339,0.008
H19,1.254,-0.226,1.980,1.252,-0.205,2.003,-0.963,1.574,-0.292,0.014
H20,1.811,1.304,1.212,1.865,1.229,1.126,-0.404,0.405,0.357,-0.041

Sum of the work: 4.506 eV. Energy above the relaxed shape: 4.873 eV

**Nc1ccc([C@@H]2C(=O)NC(=O)[C@H]2C(F)(F)F)cc1**

atom,x (Å),y (Å),z (Å),x0 (Å),y0 (Å),z0 (Å),Fx (eV/Å),Fy (eV/Å),Fz (eV/Å),work (eV)
N1,4.244,1.447,0.199,4.280,1.497,0.144,0.505,2.444,1.416,0.031
C2,2.946,0.942,0.226,2.996,0.969,0.262,2.915,1.815,2.106,0.135
C3,2.078,1.520,1.116,2.045,1.583,1.078,-3.282,0.107,0.719,0.044
C4,0.732,0.996,1.226,0.752,1.083,1.151,2.944,1.313,-1.078,0.127
C5,0.357,-0.070,0.379,0.372,-0.035,0.414,-0.404,1.024,1.922,0.049
C6,-1.085,-0.480,0.509,-1.048,-0.532,0.461,1.804,-3.626,-5.597,0.262
C7,-1.193,-2.067,0.396,-1.152,-2.053,0.430,0.654,0.690,1.171,0.038
O8,-0.599,-2.850,1.102,-0.573,-2.840,1.130,-0.398,0.251,-0.532,-0.011
N9,-2.107,-2.381,-0.580,-2.062,-2.395,-0.558,2.248,-1.007,1.928,0.079
C10,-2.562,-1.339,-1.288,-2.588,-1.334,-1.266,5.232,1.386,6.888,0.011
O11,-3.355,-1.439,-2.050,-3.394,-1.414,-2.152,-7.835,-0.245,-8.569,0.587
C12,-1.975,-0.070,-0.688,-1.926,-0.069,-0.719,3.197,-0.565,-1.804,0.106
C13,-2.957,0.886,-0.321,-2.961,0.955,-0.314,-2.731,4.506,1.385,0.166
F14,-3.683,1.430,-1.331,-3.646,1.419,-1.350,0.711,-0.885,0.444,0.014
F15,-3.860,0.479,0.605,-3.835,0.438,0.560,0.649,-0.424,-0.604,0.030
F16,-2.342,1.987,0.280,-2.376,2.000,0.288,-0.297,-1.164,-0.598,-0.005
C17,1.313,-0.692,-0.410,1.325,-0.646,-0.399,2.369,4.311,2.330,0.126
C18,2.650,-0.165,-0.448,2.619,-0.154,-0.477,-0.927,-4.083,-3.446,0.042
H19,4.961,0.901,-0.176,4.981,0.831,-0.134,0.799,-0.953,-0.645,0.028
H20,4.627,2.085,0.960,4.582,2.043,0.933,-1.355,-1.440,-1.488,0.081
H21,2.373,2.434,1.655,2.320,2.454,1.658,-0.214,-0.684,-0.173,-0.001
H22,0.086,1.599,1.850,0.030,1.574,1.790,-0.445,-0.581,-0.020,0.020
H23,-1.508,-0.291,1.376,-1.503,-0.222,1.404,-1.760,1.426,4.211,0.104
H24,-2.301,-3.338,-0.763,-2.330,-3.349,-0.741,-0.380,-0.583,-0.384,0.004
H25,-1.323,0.400,-1.513,-1.324,0.374,-1.512,-0.970,-0.515,1.237,0.008
H26,1.081,-1.455,-0.984,1.069,-1.530,-0.970,-1.044,-3.716,-2.588,0.127
H27,3.463,-0.679,-1.160,3.346,-0.645,-1.111,-1.986,1.196,1.766,0.180

Sum of the work: 2.381 eV. Energy above the relaxed shape: 2.329 eV

**C=C(C)/C(O)=C/C(=O)CCC**

atom,x (Å),y (Å),z (Å),x0 (Å),y0 (Å),z0 (Å),Fx (eV/Å),Fy (eV/Å),Fz (eV/Å),work (eV)
C1,1.675,-1.292,-3.478,1.675,-1.292,-3.478,0.053,0.018,0.062,0.000
C2,1.742,-0.898,-2.199,1.742,-0.898,-2.199,-0.055,-0.041,-0.131,0.000
C3,3.045,-0.596,-1.521,3.045,-0.596,-1.521,0.000,-0.002,-0.017,0.000
C4,0.500,-0.751,-1.423,0.500,-0.751,-1.423,0.479,0.152,0.400,0.000
O5,-0.619,-1.039,-2.078,-0.619,-1.039,-2.078,-0.420,-0.026,-0.012,0.000
C6,0.481,-0.347,-0.118,0.481,-0.347,-0.118,-1.101,-0.250,-0.535,0.000
C7,-0.851,-0.235,0.561,-0.764,-0.215,0.604,9.030,2.003,4.531,0.510
O8,-1.856,-0.457,0.072,-1.856,-0.457,0.072,-7.204,-1.551,-3.369,0.000
C9,-0.696,0.195,2.057,-0.696,0.195,2.057,-0.714,-0.221,-0.533,0.000
C10,-2.018,0.695,2.618,-2.018,0.695,2.618,0.096,0.068,0.193,0.000
C11,-2.426,2.039,2.030,-2.426,2.039,2.030,-0.004,-0.013,0.043,0.000
H12,2.576,-1.404,-4.064,2.576,-1.404,-4.064,0.001,-0.005,-0.012,0.000
H13,0.727,-1.505,-3.946,0.727,-1.505,-3.946,-0.014,0.000,-0.006,0.000
H14,3.205,-1.248,-0.662,3.205,-1.248,-0.662,-0.001,-0.008,0.007,0.000
H15,3.868,-0.741,-2.217,3.868,-0.741,-2.217,-0.003,-0.002,0.008,0.000
H16,3.078,0.432,-1.163,3.078,0.432,-1.163,-0.003,0.013,0.001,0.000
H17,-1.355,-0.890,-1.432,-1.355,-0.890,-1.432,0.171,-0.116,-0.400,0.000
H18,1.405,-0.121,0.387,1.405,-0.121,0.387,-0.166,0.036,0.149,0.000
H19,-0.350,-0.686,2.606,-0.350,-0.686,2.606,-0.022,-0.030,-0.112,0.000
H20,0.088,0.948,2.170,0.088,0.948,2.170,-0.031,-0.029,-0.239,0.000
H21,-2.791,-0.046,2.415,-2.791,-0.046,2.415,-0.024,-0.019,0.012,0.000
H22,-1.927,0.779,3.702,-1.927,0.779,3.702,-0.063,0.009,0.012,0.000
H23,-3.360,2.391,2.466,-3.360,2.391,2.466,0.005,0.000,-0.017,0.000
H24,-2.568,1.962,0.953,-2.568,1.962,0.953,0.000,0.028,-0.024,0.000
H25,-1.662,2.795,2.221,-1.662,2.795,2.221,-0.010,-0.013,-0.009,0.000

Sum of the work: 0.510 eV. Energy above the relaxed shape: 0.468 eV